Computed binding of pairs of molecules (gas phase, best geometry found, against the relaxed molecules far apart, ±0.4 kJ/mol)

pair                   energy gained on contact (kJ/mol)
CO[SiH2]F with FC(F)F  15
CNC with O=C=O         17